# Computed conformers (gas phase, atoms numbered as in the SMILES, hydrogens last, ±0.1 kcal/mol)

## C=C[C@H]1CCC[C@]23[C@@H](C[C@H]2C(N)=O)SC[C@@H]13

conformer: shape, relative energy (kcal/mol)
1: C1-C2-C3-C4 -2°; C9-C10-C11-N12 -173°; C10-C11-N12-H31 11°; C2 on C3 equatorial; C8 on C7 equatorial; C10 on C7 axial; C15 on C16 axial, 0.00
2: C1-C2-C3-C4 123°; C9-C10-C11-N12 -174°; C10-C11-N12-H31 179°; C2 on C3 equatorial; C8 on C7 equatorial; C10 on C7 axial; C15 on C16 axial, 0.06
3: C1-C2-C3-C4 -2°; C9-C10-C11-N12 -36°; C10-C11-N12-H31 -8°; C2 on C3 equatorial; C8 on C7 equatorial; C10 on C7 axial; C15 on C16 axial, 0.57
4: C1-C2-C3-C4 122°; C9-C10-C11-N12 -34°; C10-C11-N12-H31 -7°; C2 on C3 equatorial; C8 on C7 equatorial; C10 on C7 axial; C15 on C16 axial, 0.70
5: C1-C2-C3-C4 -143°; C9-C10-C11-N12 -172°; C10-C11-N12-H31 -180°; C2 on C3 equatorial; C8 on C7 equatorial; C10 on C7 axial; C15 on C16 axial, 1.20

## C=C[C@H]1CCC[C@H]2[C@@H]1CC[C@H]2C(=O)CC(=O)OC

1: C1-C2-C3-C4 8°; C10-C11-C12-O13 24°; C11-C12-C14-C15 -44°; C12-C14-C15-O16 99°; C14-C15-O17-C18 177°; C2 on C3 axial; C11 on C7 equatorial; C9 on C8 axial, 0.00
2: C1-C2-C3-C4 119°; C10-C11-C12-O13 15°; C11-C12-C14-C15 -164°; C12-C14-C15-O16 88°; C14-C15-O17-C18 175°; C2 on C3 axial; C11 on C7 equatorial; C9 on C8 axial, 0.18
3: C1-C2-C3-C4 -126°; C10-C11-C12-O13 15°; C11-C12-C14-C15 -166°; C12-C14-C15-O16 -101°; C14-C15-O17-C18 -176°; C2 on C3 axial; C11 on C7 equatorial; C9 on C8 axial, 0.19
4: C1-C2-C3-C4 117°; C10-C11-C12-O13 14°; C11-C12-C14-C15 76°; C12-C14-C15-O16 -5°; C14-C15-O17-C18 -180°; C2 on C3 axial; C11 on C7 equatorial; C9 on C8 axial, 0.56
5: C1-C2-C3-C4 7°; C10-C11-C12-O13 12°; C11-C12-C14-C15 99°; C12-C14-C15-O16 141°; C14-C15-O17-C18 -180°; C2 on C3 axial; C11 on C7 equatorial; C9 on C8 axial, 1.44

## C=C[C@H]1CCC[C@H]2CCN(C=C)[C@@]21CN[C@@H]1CN[C@H]2CNCC[C@@H]12

1: C1-C2-C3-C4 -9°; C9-N10-C11-C12 -13°; N10-C13-C14-N15 -61°; C13-C14-N15-C16 149°; C14-N15-C16-C17 -77°; C2 on C3 equatorial; C8 on C7 equatorial; N10 on C13 equatorial; C14 on C13 axial; N18 on C19 axial; C16 on C24 equatorial, 0.00
2: C1-C2-C3-C4 -5°; C9-N10-C11-C12 -18°; N10-C13-C14-N15 -71°; C13-C14-N15-C16 174°; C14-N15-C16-C17 60°; C2 on C3 equatorial; C8 on C7 equatorial; N10 on C13 equatorial; C14 on C13 axial; N18 on C19 axial; C16 on C24 equatorial, 4.25
3: C1-C2-C3-C4 112°; C9-N10-C11-C12 -12°; N10-C13-C14-N15 -174°; C13-C14-N15-C16 169°; C14-N15-C16-C17 -178°, 6.80
4: C1-C2-C3-C4 -15°; C9-N10-C11-C12 -6°; N10-C13-C14-N15 65°; C13-C14-N15-C16 -86°; C14-N15-C16-C17 -56°, 7.32
5: C1-C2-C3-C4 -8°; C9-N10-C11-C12 -16°; N10-C13-C14-N15 -68°; C13-C14-N15-C16 170°; C14-N15-C16-C17 -75°, 7.55

## C=C[C@H]1CCC[C@H]2CCN(C=C)[C@@]21CN[C@@H]1CN[C@@H]2CNCC[C@H]21

1: C1-C2-C3-C4 9°; C9-N10-C11-C12 15°; N10-C13-C14-N15 -43°; C13-C14-N15-C16 179°; C14-N15-C16-C17 -176°; C2 on C3 equatorial; C8 on C7 equatorial; N10 on C13 equatorial; C14 on C13 axial; N18 on C19 equatorial; C16 on C24 equatorial, 0.00
2: C1-C2-C3-C4 10°; C9-N10-C11-C12 11°; N10-C13-C14-N15 -44°; C13-C14-N15-C16 180°; C14-N15-C16-C17 -65°; C2 on C3 equatorial; C8 on C7 equatorial; N10 on C13 equatorial; C14 on C13 axial; N18 on C19 equatorial; C16 on C24 equatorial, 0.75
3: C1-C2-C3-C4 -19°; C9-N10-C11-C12 -16°; N10-C13-C14-N15 178°; C13-C14-N15-C16 -165°; C14-N15-C16-C17 -175°; C2 on C3 equatorial; C8 on C7 equatorial; N10 on C13 equatorial; C14 on C13 axial; N18 on C19 equatorial; C16 on C24 equatorial, 1.45
4: C1-C2-C3-C4 -12°; C9-N10-C11-C12 -5°; N10-C13-C14-N15 -49°; C13-C14-N15-C16 -170°; C14-N15-C16-C17 -65°, 1.84
5: C1-C2-C3-C4 120°; C9-N10-C11-C12 -12°; N10-C13-C14-N15 56°; C13-C14-N15-C16 -160°; C14-N15-C16-C17 -66°, 2.33

## C=C[C@H]1CCC[C@H]2N[C@H](C(=O)Nc3ccccc3)N[C@H]12

1: C1-C2-C3-C4 117°; N8-C9-C10-O11 -150°; C9-C10-N12-C13 179°; C10-N12-C13-C14 -9°; C2 on C3 equatorial; N8 on C7 equatorial; N19 on C20 equatorial; hydrogen bond N12-H···N8 2.13 Å; hydrogen bond N19-H···O11 2.23 Å, 0.00
2: C1-C2-C3-C4 1°; N8-C9-C10-O11 -149°; C9-C10-N12-C13 178°; C10-N12-C13-C14 177°; C2 on C3 equatorial; N8 on C7 equatorial; N19 on C20 equatorial; hydrogen bond N12-H···N8 2.14 Å; hydrogen bond N19-H···O11 2.21 Å, 0.70
3: C1-C2-C3-C4 114°; N8-C9-C10-O11 7°; C9-C10-N12-C13 178°; C10-N12-C13-C14 -174°; C2 on C3 equatorial; N8 on C7 equatorial; N19 on C20 equatorial; hydrogen bond N8-H···O11 2.21 Å, 2.68
4: C1-C2-C3-C4 -122°; N8-C9-C10-O11 -91°; C9-C10-N12-C13 -174°; C10-N12-C13-C14 -3°; C2 on C3 equatorial; N8 on C7 equatorial; N19 on C20 equatorial; hydrogen bond N19-H···O11 2.18 Å, 4.59

## C=C[C@H]1CCC[C@H]2N[C@H](C(=O)Nc3ccccc3)N[C@@H]12

1: C1-C2-C3-C4 120°; N8-C9-C10-O11 -157°; C9-C10-N12-C13 177°; C10-N12-C13-C14 1°; hydrogen bond N12-H···N8 2.11 Å, 0.00
2: C1-C2-C3-C4 1°; N8-C9-C10-O11 -158°; C9-C10-N12-C13 178°; C10-N12-C13-C14 175°; hydrogen bond N12-H···N8 2.10 Å, 0.44
3: C1-C2-C3-C4 -6°; N8-C9-C10-O11 -152°; C9-C10-N12-C13 178°; C10-N12-C13-C14 178°; hydrogen bond N12-H···N8 2.14 Å, 0.95
4: C1-C2-C3-C4 -128°; N8-C9-C10-O11 33°; C9-C10-N12-C13 -180°; C10-N12-C13-C14 4°; hydrogen bond N12-H···N19 2.15 Å, 1.09
5: C1-C2-C3-C4 17°; N8-C9-C10-O11 -154°; C9-C10-N12-C13 179°; C10-N12-C13-C14 -5°; hydrogen bond N12-H···N8 2.13 Å, 2.44